A molecule relaxed and distorted, calculated positions (Å). Atoms in the order of the SMILES, hydrogens last

N#CC[C@@H]1CC[C@@H]([C@H]2CO2)CC1:

Relaxed:
atom x y z
N1 -0.339 0.922 4.793
C2 0.106 0.212 3.997
C3 0.645 -0.672 2.963
C4 -0.045 -0.474 1.610
C5 0.501 -1.475 0.598
C6 -0.154 -1.298 -0.767
C7 0.012 0.128 -1.285
C8 -0.668 0.293 -2.612
C9 -0.103 1.126 -3.669
O10 -0.015 -0.302 -3.736
C11 -0.528 1.133 -0.269
C12 0.127 0.952 1.095
H13 1.714 -0.474 2.867
H14 0.532 -1.702 3.302
H15 -1.115 -0.665 1.744
H16 0.352 -2.495 0.959
H17 1.582 -1.326 0.503
H18 0.266 -2.000 -1.488
H19 -1.223 -1.523 -0.686
H20 1.080 0.319 -1.438
H21 -1.744 0.143 -2.607
H22 -0.751 1.577 -4.409
H23 0.840 1.629 -3.492
H24 -1.609 0.994 -0.170
H25 -0.371 2.150 -0.631
H26 1.199 1.167 1.013
H27 -0.286 1.663 1.812

19.4 kcal/mol higher:
atom x y z
N1 -0.339 0.922 4.793
C2 0.106 0.212 3.997
C3 0.645 -0.672 2.963
C4 -0.045 -0.474 1.610
C5 0.501 -1.475 0.598
C6 -0.154 -1.298 -0.767
C7 0.012 0.128 -1.285
C8 -0.668 0.293 -2.612
C9 -0.103 1.126 -3.669
O10 0.115 -0.421 -3.961
C11 -0.528 1.133 -0.269
C12 0.127 0.952 1.095
H13 1.714 -0.474 2.867
H14 0.532 -1.702 3.302
H15 -1.115 -0.665 1.744
H16 0.352 -2.495 0.959
H17 1.582 -1.326 0.503
H18 0.266 -2.000 -1.488
H19 -1.223 -1.523 -0.686
H20 1.080 0.319 -1.438
H21 -1.744 0.143 -2.607
H22 -0.751 1.577 -4.409
H23 0.840 1.629 -3.492
H24 -1.609 0.994 -0.170
H25 -0.371 2.150 -0.631
H26 1.199 1.167 1.013
H27 -0.286 1.663 1.812